Calculated positions (Å) and forces (meV/Å, ±9), distorted molecules. Atoms in the order of the SMILES, hydrogens last

FC(F)Cc1ccco1

Energy above the relaxed shape: 3382 meV

atom x y z Fx Fy Fz
F1 1.798 2.828 -0.076 3290 1298 1330
C2 0.943 1.875 -0.362 -770 733 -804
F3 1.038 1.757 -1.682 -228 -916 -1703
C4 1.138 0.616 0.337 734 -1178 3782
C5 -0.012 -0.388 0.317 7289 734 -3935
C6 0.017 -1.498 -0.430 -1772 -1149 287
C7 -1.427 -1.967 -0.224 11364 -11524 -11230
C8 -1.907 -1.214 0.479 -12541 14934 12814
O9 -1.109 -0.078 0.827 -4123 -298 1851
H10 0.096 2.423 -0.131 -2966 -175 283
H11 1.181 0.855 1.439 12 409 -834
H12 2.185 0.250 0.208 -1113 -297 -620
H13 0.838 -1.943 -0.986 -449 178 229
H14 -1.728 -2.876 -0.593 -1067 -1589 -778
H15 -2.990 -0.954 0.848 2340 -1160 -672

Bond to hydrogen, length, relaxed length, force on H away from its neighbour:
C2–H10 1.035 1.089 2398
C4–H11 1.128 1.090 -727
C4–H12 1.117 1.089 -875
C6–H13 1.087 1.076 -529
C7–H14 1.026 1.075 2000
C8–H15 1.173 1.074 -2628

C=CC(C=C)N/C=C\c1ccc(C#N)cc1

Energy above the relaxed shape: 159 meV

atom x y z Fx Fy Fz
C1 -1.135 -0.686 3.986 -9 -37 33
C2 -1.668 0.151 3.100 -25 13 -25
C3 -0.898 1.180 2.311 6 33 20
C4 0.491 1.411 2.845 26 24 78
C5 1.616 1.205 2.163 16 1240 3582
N6 -0.953 0.802 0.907 4 3 6
C7 -0.665 1.757 -0.043 -6 17 32
C8 -0.239 1.573 -1.309 19 -9 -38
C9 0.060 0.302 -1.960 2 0 -10
C10 -0.600 -0.895 -1.647 -25 15 17
C11 -0.275 -2.082 -2.286 3 -20 -5
C12 0.719 -2.099 -3.264 13 -30 -22
C13 1.061 -3.324 -3.924 -7 39 22
N14 1.341 -4.314 -4.458 1 -18 -7
C15 1.371 -0.911 -3.610 6 -34 -18
C16 1.038 0.266 -2.967 -6 43 18
H17 -1.747 -1.415 4.498 8 15 -15
H18 -0.080 -0.667 4.221 11 3 1
H19 -2.726 0.100 2.871 11 -2 1
H20 -1.445 2.126 2.391 4 -16 -2
H21 0.541 1.776 3.864 -21 2 9
H22 1.608 0.881 1.223 -37 -1287 -3739
H23 2.578 1.397 2.613 -12 22 63
H24 -0.583 -0.119 0.728 9 -7 -5
H25 -0.821 2.772 0.305 0 -14 -2
H26 -0.049 2.468 -1.884 3 -4 4
H27 -1.415 -0.891 -0.936 7 -4 -4
H28 -0.797 -2.996 -2.041 2 10 1
H29 2.132 -0.924 -4.377 -6 5 8
H30 1.545 1.183 -3.236 0 -1 -3

Bond to hydrogen, length, relaxed length, force on H away from its neighbour:
C1–H17 1.081 1.081 -22
C1–H18 1.081 1.081 11
C2–H19 1.084 1.084 -11
C3–H20 1.096 1.096 -16
C4–H21 1.084 1.084 8
C5–H22 0.994 1.081 3954
C5–H23 1.079 1.079 19
N6–H24 1.009 1.009 11
C7–H25 1.084 1.084 -14
C8–H26 1.081 1.081 -5
C10–H27 1.082 1.082 -8
C11–H28 1.081 1.081 -9
C15–H29 1.081 1.081 -10
C16–H30 1.082 1.082 0

CS(=O)(=O)[C@@H](O)/C=C/Cc1ccccc1

Energy above the relaxed shape: 687 meV

atom x y z Fx Fy Fz
C1 1.326 -0.296 -2.576 -12 -3 -4
S2 0.536 1.225 -2.998 12 6 -15
O3 1.344 2.318 -2.544 -4 -10 1
O4 0.131 1.148 -4.379 -1 4 21
C5 -1.012 1.216 -2.046 3 -1 -19
O6 -1.884 0.291 -2.631 -7 2 18
C7 -0.775 0.864 -0.622 -10 -14 -20
C8 -0.602 1.776 0.332 17 20 7
C9 -0.282 1.469 1.770 188 112 -55
C10 -0.063 0.008 2.040 -2377 -208 475
C11 1.207 -0.552 1.901 -431 -218 117
C12 1.407 -1.916 2.087 -15 -12 3
C13 0.333 -2.739 2.414 -116 438 -54
C14 -0.936 -2.189 2.559 -1558 1908 -32
C15 -1.249 -0.774 2.386 10287 -4486 -1120
H16 2.184 -0.376 -3.238 5 3 -1
H17 0.627 -1.109 -2.756 6 6 5
H18 1.639 -0.258 -1.537 -1 -4 -2
H19 -1.346 2.254 -2.158 0 0 5
H20 -1.868 0.445 -3.583 3 5 -11
H21 -0.715 -0.196 -0.405 0 -7 2
H22 -0.675 2.827 0.074 -5 15 -5
H23 -1.092 1.850 2.397 11 9 -1
H24 0.608 2.036 2.050 18 63 -12
H25 2.043 0.086 1.646 -45 55 -3
H26 2.398 -2.334 1.981 20 -8 -2
H27 0.486 -3.799 2.557 -66 33 15
H28 -1.773 -2.822 2.815 44 -255 36
H29 -2.120 -0.402 2.480 -5966 2549 650

Bond to hydrogen, length, relaxed length, force on H away from its neighbour:
C1–H16 1.087 1.087 4
C1–H17 1.087 1.087 -9
C1–H18 1.086 1.086 -2
C5–H19 1.096 1.096 -1
O6–H20 0.965 0.965 12
C7–H21 1.084 1.084 7
C8–H22 1.085 1.085 16
C9–H23 1.093 1.093 -6
C9–H24 1.092 1.092 44
C11–H25 1.082 1.082 -2
C12–H26 1.081 1.081 22
C13–H27 1.080 1.080 -40
C14–H28 1.080 1.080 124
C15–H29 0.952 1.082 6520